**Calculated isomers of C12H15ClN4OS (isolated molecules, 298.15 K, from a machine-learned potential, ±0.013 eV)**

isomer: relative enthalpy (eV)
C[C@H]1NC[C@H](Sc2nc3[nH]ccc3cc2NCCl)O1: 0.049
C[C@H]1NC[C@@H](Sc2nc3[nH]ccc3cc2NCCl)O1: 0.000